Calculated bonds broken and formed (gas phase, 298.15 K, bond dissociation enthalpies in kJ/mol, ±2 kJ/mol)

CC(C)C(=O)CCC=O + O (water) -> O=CO (formic acid) + CCC(=O)C(C)C
Broken: C-C in CC(C)C(=O)CCC=O 358, O-H in O (water) 496
Formed: C-O in O=CO (formic acid) 457, C-H in CCC(=O)C(C)C 425
ΔH = 854 - 882 = -28 kJ/mol